## Calculated isomers (isolated molecules, 298.15 K, ±1.4 kJ/mol)

### C3H6F3NO2

isomer	enthalpy above the lowest of these (kJ/mol)
N[C@H](CO)OC(F)(F)F	0
N[C@H](O)COC(F)(F)F	3

### C8H11F3N6O

isomer	enthalpy above the lowest of these (kJ/mol)
NCCn1nnc2c1N(/C=N/O)[C@H](C(F)(F)F)C2	0
NCCn1nnc2c1N(/C=N\O)[C@H](C(F)(F)F)C2	4